Calculated geometry and vibrations (isolated molecules, Å, at the energy minimum):

**C=C[C@@H](CCO)OC/C=C\CC(=O)O, C10H16O4**

30
C10H16O4
C 2.070 -1.174 0.143
C 1.508 0.020 -0.040
C 0.280 0.289 -0.864
C 0.625 0.973 -2.186
C 1.399 0.100 -3.161
O 0.600 -0.914 -3.746
O -0.444 -0.901 -1.176
C -1.167 -1.457 -0.079
C -2.249 -0.537 0.393
C -2.270 0.125 1.551
C -1.232 0.062 2.628
C -0.471 1.356 2.762
O -0.459 2.256 1.965
O 0.245 1.384 3.904
H 2.967 -1.285 0.735
H 1.649 -2.063 -0.307
H 1.953 0.901 0.411
H -0.366 0.963 -0.293
H -0.300 1.301 -2.662
H 1.214 1.864 -1.955
H 1.762 0.712 -3.985
H 2.271 -0.334 -2.661
H 0.103 -1.313 -3.025
H -1.600 -2.377 -0.469
H -0.481 -1.720 0.726
H -3.061 -0.374 -0.307
H -3.101 0.792 1.746
H -0.487 -0.712 2.449
H -1.682 -0.161 3.597
H 0.725 2.222 3.905

Harmonic vibrations (cm^-1): 22, 28, 45, 49, 58, 96, 127, 141, 184, 217, 249, 276, 313, 322, 342, 415, 434, 490, 495, 513, 556, 578, 605, 650, 673, 696, 750, 841, 874, 899, 910, 943, 949, 969, 992, 1010, 1030, 1033, 1039, 1074, 1093, 1122, 1129, 1152, 1161, 1229, 1234, 1259, 1277, 1302, 1309, 1317, 1358, 1381, 1384, 1403, 1407, 1415, 1446, 1447, 1462, 1466, 1471, 1514, 1522, 1690, 1717, 1814, 3015, 3036, 3045, 3059, 3067, 3092, 3096, 3106, 3114, 3144, 3154, 3156, 3176, 3241, 3771, 3793
Zero-point energy: 159.3 kcal/mol
Entropy at 298.15 K (vibrations below 60 cm^-1 counted as 60): 525.0 J/(mol K)
Rotational constants (GHz): 1.121, 0.388, 0.349

**C=C[C@@H](CCO)OC/C=C/Cc1ccccc1, C15H20O2**

37
C15H20O2
C 3.738 0.509 -3.203
C 3.484 0.464 -1.897
C 2.693 -0.624 -1.236
C 3.518 -1.379 -0.206
C 2.719 -2.438 0.542
O 1.869 -1.891 1.530
O 1.557 -0.088 -0.557
C 0.556 0.412 -1.436
C -0.653 0.726 -0.626
C -1.223 1.930 -0.602
C -2.452 2.302 0.184
C -2.992 1.194 1.043
C -4.014 0.365 0.586
C -4.481 -0.686 1.368
C -3.926 -0.923 2.620
C -2.904 -0.102 3.086
C -2.442 0.948 2.302
H 4.331 1.301 -3.637
H 3.363 -0.256 -3.870
H 3.857 1.238 -1.235
H 2.339 -1.328 -2.003
H 3.936 -0.675 0.516
H 4.352 -1.850 -0.731
H 2.146 -3.038 -0.176
H 3.397 -3.112 1.063
H 1.390 -1.176 1.099
H 0.916 1.300 -1.962
H 0.331 -0.357 -2.186
H -1.066 -0.087 -0.039
H -0.783 2.727 -1.194
H -2.212 3.167 0.808
H -3.224 2.640 -0.512
H -4.447 0.545 -0.390
H -5.277 -1.319 1.000
H -4.288 -1.739 3.230
H -2.466 -0.280 4.058
H -1.642 1.580 2.664

Harmonic vibrations (cm^-1): 13, 23, 27, 54, 60, 62, 78, 112, 163, 179, 199, 220, 241, 288, 307, 336, 377, 384, 396, 410, 491, 505, 532, 544, 550, 629, 658, 694, 712, 763, 770, 819, 843, 859, 906, 928, 931, 949, 951, 967, 987, 999, 1005, 1005, 1019, 1022, 1041, 1051, 1066, 1092, 1100, 1116, 1139, 1151, 1172, 1173, 1198, 1205, 1233, 1240, 1249, 1257, 1308, 1312, 1321, 1333, 1334, 1352, 1362, 1372, 1386, 1398, 1426, 1458, 1464, 1472, 1482, 1488, 1517, 1519, 1534, 1633, 1655, 1693, 1726, 2976, 2983, 2985, 3025, 3041, 3051, 3061, 3092, 3094, 3136, 3140, 3154, 3161, 3170, 3172, 3187, 3197, 3208, 3235, 3778
Zero-point energy: 199.9 kcal/mol
Entropy at 298.15 K (vibrations below 60 cm^-1 counted as 60): 570.9 J/(mol K)
Rotational constants (GHz): 0.749, 0.212, 0.178

**C=C[C@@H](CCO)OC/C=C\Cc1ccccc1, C15H20O2**

37
C15H20O2
C -2.639 -2.402 -1.434
C -1.537 -2.037 -2.085
C -0.158 -2.505 -1.729
C 0.463 -3.337 -2.839
C 1.894 -3.760 -2.538
O 2.826 -2.711 -2.715
O 0.708 -1.393 -1.496
C 0.405 -0.691 -0.297
C 1.445 0.361 -0.108
C 1.232 1.661 0.108
C -0.091 2.359 0.224
C -0.353 2.815 1.641
C -0.412 4.167 1.967
C -0.642 4.574 3.278
C -0.815 3.628 4.280
C -0.759 2.273 3.965
C -0.526 1.873 2.656
H -3.617 -2.061 -1.741
H -2.589 -3.063 -0.577
H -1.595 -1.370 -2.939
H -0.207 -3.107 -0.811
H 0.449 -2.772 -3.773
H -0.162 -4.222 -2.976
H 1.949 -4.162 -1.519
H 2.195 -4.554 -3.219
H 2.457 -1.952 -2.251
H -0.602 -0.273 -0.349
H 0.427 -1.400 0.541
H 2.468 0.003 -0.145
H 2.100 2.294 0.256
H -0.903 1.709 -0.102
H -0.095 3.229 -0.434
H -0.279 4.909 1.189
H -0.685 5.627 3.515
H -0.991 3.942 5.300
H -0.893 1.531 4.739
H -0.469 0.818 2.417

Harmonic vibrations (cm^-1): 8, 10, 15, 33, 60, 68, 76, 103, 145, 185, 198, 239, 249, 291, 318, 373, 383, 409, 412, 435, 484, 511, 532, 548, 582, 594, 629, 690, 708, 744, 759, 836, 850, 857, 906, 918, 923, 940, 950, 981, 986, 998, 1004, 1011, 1017, 1020, 1023, 1050, 1068, 1091, 1099, 1116, 1133, 1140, 1172, 1174, 1198, 1212, 1226, 1240, 1256, 1264, 1290, 1310, 1313, 1321, 1338, 1351, 1364, 1381, 1396, 1406, 1453, 1460, 1464, 1472, 1486, 1492, 1519, 1521, 1532, 1634, 1653, 1693, 1717, 2975, 2977, 2984, 3042, 3048, 3070, 3094, 3095, 3099, 3139, 3145, 3153, 3166, 3168, 3172, 3186, 3195, 3207, 3234, 3780
Zero-point energy: 200.1 kcal/mol
Entropy at 298.15 K (vibrations below 60 cm^-1 counted as 60): 569.7 J/(mol K)
Rotational constants (GHz): 0.987, 0.165, 0.153

**C=C[C@@H](CCO)OC/C=C/S, C8H14O2S**

25
C8H14O2S
C 0.282 -2.137 -1.334
C -0.485 -1.065 -1.145
C 0.039 0.235 -0.609
C -0.023 1.369 -1.628
C -1.429 1.789 -2.033
O -2.107 2.499 -1.014
O -0.722 0.658 0.528
C -0.617 -0.206 1.656
C 0.754 -0.193 2.253
C 1.505 -1.293 2.329
S 3.112 -1.444 3.005
H 1.337 -2.117 -1.089
H -0.114 -3.053 -1.748
H -1.542 -1.102 -1.384
H 1.081 0.088 -0.309
H 0.491 2.238 -1.215
H 0.525 1.045 -2.515
H -1.370 2.462 -2.887
H -2.011 0.916 -2.349
H -1.958 2.007 -0.200
H -0.895 -1.227 1.384
H -1.351 0.175 2.365
H 1.125 0.759 2.618
H 1.131 -2.236 1.947
H 3.242 -0.164 3.373

Harmonic vibrations (cm^-1): 21, 43, 49, 83, 116, 140, 174, 218, 247, 276, 281, 300, 365, 389, 413, 465, 513, 523, 603, 698, 764, 808, 835, 885, 912, 950, 953, 967, 977, 1022, 1024, 1035, 1075, 1103, 1127, 1137, 1177, 1235, 1258, 1274, 1312, 1314, 1325, 1356, 1367, 1382, 1398, 1406, 1459, 1469, 1472, 1499, 1526, 1669, 1689, 2704, 3006, 3019, 3033, 3045, 3092, 3096, 3100, 3138, 3156, 3160, 3166, 3233, 3783
Zero-point energy: 131.2 kcal/mol
Entropy at 298.15 K (vibrations below 60 cm^-1 counted as 60): 479.7 J/(mol K)
Rotational constants (GHz): 1.664, 0.412, 0.371

**C=C[C@@H](CCO)OC/C=C\S(C)(=O)=O, C9H16O4S**

30
C9H16O4S
C -2.185 -0.085 2.780
C -1.734 -1.053 1.986
C -0.305 -1.173 1.551
C 0.306 -2.500 1.969
C 1.767 -2.647 1.573
O 1.947 -2.859 0.185
O -0.201 -1.087 0.125
C -0.488 0.213 -0.369
C -0.326 0.142 -1.854
C -0.221 1.137 -2.736
S -0.304 2.841 -2.335
C 1.340 3.410 -2.641
O -1.166 3.465 -3.293
O -0.563 2.977 -0.930
H -1.524 0.692 3.144
H -3.219 -0.042 3.091
H -2.404 -1.822 1.617
H 0.275 -0.351 1.991
H 0.217 -2.575 3.054
H -0.271 -3.317 1.532
H 2.198 -3.513 2.072
H 2.326 -1.763 1.906
H 1.369 -2.227 -0.254
H -1.508 0.507 -0.110
H 0.181 0.950 0.079
H -0.315 -0.870 -2.246
H -0.136 0.945 -3.797
H 2.024 2.901 -1.968
H 1.592 3.224 -3.681
H 1.326 4.479 -2.441

Harmonic vibrations (cm^-1): 15, 21, 50, 58, 61, 91, 110, 150, 195, 201, 209, 227, 261, 301, 312, 343, 379, 409, 429, 470, 517, 521, 526, 532, 639, 682, 696, 752, 805, 845, 902, 938, 957, 964, 973, 978, 993, 1020, 1033, 1058, 1072, 1102, 1124, 1141, 1175, 1178, 1224, 1243, 1260, 1265, 1312, 1322, 1347, 1354, 1368, 1374, 1389, 1401, 1428, 1460, 1461, 1462, 1466, 1473, 1499, 1522, 1684, 1693, 2984, 2988, 3035, 3042, 3060, 3078, 3094, 3095, 3142, 3155, 3157, 3165, 3176, 3196, 3238, 3784
Zero-point energy: 155.6 kcal/mol
Entropy at 298.15 K (vibrations below 60 cm^-1 counted as 60): 544.4 J/(mol K)
Rotational constants (GHz): 1.014, 0.269, 0.232

**C=C[C@@H](CCO)OC/C=C/c1ccc(C#N)cc1, C15H17NO2**

35
C15H17NO2
C 2.621 2.089 3.802
C 2.014 1.007 3.318
C 2.317 0.407 1.980
C 2.940 -0.975 2.117
C 2.972 -1.741 0.802
O 3.506 -0.973 -0.265
O 1.135 0.253 1.195
C 0.538 1.481 0.849
C -0.570 1.259 -0.125
C -0.931 0.060 -0.590
C -2.011 -0.201 -1.547
C -2.930 0.776 -1.949
C -3.928 0.484 -2.862
C -4.031 -0.806 -3.393
C -5.065 -1.112 -4.338
N -5.898 -1.360 -5.104
C -3.130 -1.794 -2.998
C -2.135 -1.487 -2.083
H 3.370 2.613 3.223
H 2.395 2.471 4.787
H 1.262 0.488 3.904
H 3.011 1.063 1.440
H 3.951 -0.844 2.505
H 2.378 -1.558 2.851
H 1.969 -2.090 0.553
H 3.615 -2.613 0.903
H 2.814 -0.367 -0.539
H 1.289 2.152 0.409
H 0.152 1.989 1.740
H -1.079 2.160 -0.447
H -0.381 -0.807 -0.247
H -2.874 1.774 -1.539
H -4.634 1.243 -3.165
H -3.214 -2.790 -3.408
H -1.436 -2.254 -1.778

Harmonic vibrations (cm^-1): 11, 18, 39, 51, 56, 78, 91, 115, 134, 148, 177, 193, 215, 250, 288, 295, 341, 365, 395, 406, 432, 446, 465, 505, 550, 552, 581, 623, 657, 694, 722, 756, 797, 804, 847, 863, 872, 915, 940, 952, 972, 975, 989, 999, 1005, 1024, 1038, 1040, 1080, 1105, 1123, 1130, 1166, 1172, 1197, 1221, 1226, 1233, 1260, 1270, 1296, 1313, 1328, 1328, 1329, 1353, 1368, 1392, 1402, 1419, 1432, 1442, 1465, 1479, 1510, 1513, 1547, 1604, 1657, 1693, 1712, 2278, 2966, 3000, 3012, 3039, 3048, 3094, 3111, 3140, 3151, 3161, 3175, 3185, 3195, 3210, 3212, 3237, 3832
Zero-point energy: 180.8 kcal/mol
Entropy at 298.15 K (vibrations below 60 cm^-1 counted as 60): 584.7 J/(mol K)
Rotational constants (GHz): 1.039, 0.138, 0.126